Calculated positions (Å) and forces (eV/Å, ±0.009), one bond to hydrogen stretched or pressed. Atoms in the order of the SMILES, hydrogens last

molecule	bond	relaxed length (Å)	length (Å)	force on H, away from its neighbour (eV/Å)	energy above the relaxed shape (eV)
C=C/C=C/N[C@H](C=C)CC(C)=O	C11–H27	1.090	0.960	6.347	0.364
C=C(C)[C@H](O)/C=C\C(F)(F)F	C1–H12	1.082	0.953	6.650	0.379
O=C(CB(O)O)/N=C/CCl	O6–H14	0.956	0.879	5.335	0.186
CC(=O)COC(=N)Cc1ccc(N)cc1	C15–H29	1.082	1.406	-4.708	1.029

C=C/C=C/N[C@H](C=C)CC(C)=O

atom x y z Fx Fy Fz
C1 -2.302 3.413 -1.881 -0.021 -0.016 -0.003
C2 -1.270 3.209 -1.051 0.006 -0.002 0.003
C3 -0.990 1.964 -0.367 -0.006 0.019 -0.008
C4 0.072 1.832 0.455 -0.004 0.004 -0.004
N5 0.415 0.739 1.219 0.010 0.006 0.008
C6 -0.191 -0.556 0.964 -0.004 -0.002 -0.024
C7 0.063 -1.476 2.123 0.012 0.012 0.008
C8 -0.904 -2.143 2.748 -0.012 -0.029 0.029
C9 0.274 -1.164 -0.366 0.017 0.009 0.016
C10 1.758 -1.450 -0.447 0.095 0.119 0.005
C11 2.215 -2.205 -1.666 2.482 5.497 -0.031
O12 2.541 -1.085 0.406 -0.041 -0.008 0.004
H13 -3.019 2.628 -2.089 0.014 0.008 0.006
H14 -2.453 4.366 -2.364 0.003 0.007 0.001
H15 -0.578 4.025 -0.868 0.001 -0.007 0.002
H16 -1.677 1.143 -0.531 -0.003 -0.007 -0.003
H17 0.735 2.678 0.589 0.002 -0.006 0.002
H18 1.397 0.674 1.437 -0.014 -0.007 -0.001
H19 -1.270 -0.401 0.897 0.007 0.001 0.005
H20 1.095 -1.594 2.428 0.013 -0.002 -0.003
H21 -1.941 -2.033 2.460 -0.010 0.001 -0.003
H22 -0.685 -2.812 3.569 -0.003 0.014 -0.018
H23 -0.270 -2.089 -0.572 -0.010 -0.006 -0.004
H24 0.039 -0.477 -1.185 -0.001 -0.008 0.001
H25 1.875 -1.700 -2.569 0.047 0.096 0.013
H26 3.298 -2.286 -1.669 0.002 0.105 0.003
H27 1.825 -3.082 -1.667 -2.582 -5.798 -0.002

C=C(C)[C@H](O)/C=C\C(F)(F)F

atom x y z Fx Fy Fz
C1 2.554 0.287 0.993 -4.362 3.957 -2.565
C2 1.464 -0.206 0.407 -0.076 0.136 -0.056
C3 1.175 -1.673 0.300 0.000 0.014 0.020
C4 0.423 0.697 -0.202 -0.030 -0.015 -0.015
O5 0.906 2.032 -0.227 -0.012 0.021 -0.001
C6 -0.835 0.656 0.625 0.018 -0.004 -0.018
C7 -2.051 0.290 0.222 0.005 0.008 0.017
C8 -2.367 -0.168 -1.167 -0.005 0.002 -0.014
F9 -2.050 0.752 -2.094 0.001 -0.006 0.008
F10 -3.672 -0.419 -1.294 -0.006 -0.001 0.000
F11 -1.714 -1.290 -1.505 0.007 0.002 -0.005
H12 3.203 -0.297 1.374 4.527 -4.083 2.657
H13 2.732 1.350 1.035 -0.081 0.015 -0.040
H14 1.094 -1.977 -0.744 0.006 -0.002 0.000
H15 0.226 -1.926 0.776 0.003 -0.002 0.000
H16 1.963 -2.255 0.772 0.010 -0.016 0.000
H17 0.224 0.351 -1.219 -0.008 -0.004 -0.002
H18 0.237 2.575 -0.650 0.017 -0.021 0.002
H19 -0.702 0.988 1.648 -0.008 0.004 0.012
H20 -2.897 0.311 0.893 -0.004 -0.003 -0.002

O=C(CB(O)O)/N=C/CCl

atom x y z Fx Fy Fz
O1 -1.703 0.467 -1.342 0.034 -0.014 0.015
C2 -0.725 -0.020 -0.833 -0.048 0.025 -0.008
C3 -0.175 -1.375 -1.135 0.002 -0.052 -0.011
B4 -0.235 -2.377 0.115 0.010 -0.009 0.123
O5 0.003 -1.955 1.375 0.008 0.016 -0.014
O6 -0.484 -3.703 -0.054 1.051 1.476 4.925
N7 -0.007 0.647 0.222 0.005 -0.050 0.003
C8 0.169 1.895 0.066 0.002 0.057 -0.011
C9 0.885 2.695 1.101 -0.005 -0.010 -0.005
Cl10 -0.122 4.093 1.553 -0.003 0.004 -0.003
H11 -0.680 -1.765 -2.016 0.002 0.010 0.000
H12 0.890 -1.264 -1.365 -0.003 0.002 -0.005
H13 0.161 -1.002 1.395 -0.003 -0.007 0.001
H14 -0.657 -3.925 -0.887 -1.061 -1.442 -5.027
H15 -0.197 2.419 -0.819 0.008 -0.008 0.011
H16 1.071 2.099 1.987 0.005 0.006 -0.001
H17 1.818 3.089 0.706 -0.004 -0.004 0.006

CC(=O)COC(=N)Cc1ccc(N)cc1

atom x y z Fx Fy Fz
C1 -4.188 -0.194 2.598 -0.016 -0.020 0.001
C2 -3.208 0.712 1.907 -0.005 0.032 -0.040
O3 -3.383 1.158 0.799 0.005 -0.023 0.036
C4 -1.969 1.053 2.720 0.016 0.016 -0.011
O5 -0.942 1.599 1.920 -0.009 -0.003 0.000
C6 -0.369 0.716 1.070 -0.023 -0.026 0.012
N7 -0.667 -0.514 1.112 0.009 0.017 -0.002
C8 0.584 1.436 0.152 -0.020 0.065 0.026
C9 1.303 0.531 -0.802 0.122 0.183 0.376
C10 0.687 0.096 -1.976 0.114 -0.080 -0.043
C11 1.333 -0.766 -2.851 -0.038 -0.004 -0.023
C12 2.624 -1.219 -2.575 -0.074 0.049 0.018
N13 3.256 -2.130 -3.424 0.037 0.010 0.029
C14 3.246 -0.791 -1.401 0.260 0.042 0.266
C15 2.590 0.069 -0.531 1.844 1.162 3.312
H16 -3.771 -1.202 2.605 0.001 0.005 0.003
H17 -4.337 0.108 3.635 0.002 -0.004 -0.009
H18 -5.134 -0.195 2.065 0.006 0.004 0.005
H19 -2.233 1.826 3.442 0.006 -0.005 0.000
H20 -1.624 0.165 3.250 0.001 -0.001 0.005
H21 -0.138 -1.019 0.408 0.001 -0.011 0.000
H22 1.291 1.989 0.774 -0.006 -0.042 -0.037
H23 -0.004 2.183 -0.384 -0.010 -0.002 -0.006
H24 -0.313 0.436 -2.208 -0.009 0.017 0.018
H25 0.834 -1.094 -3.755 0.007 0.011 0.017
H26 4.261 -2.112 -3.376 -0.012 -0.005 0.004
H27 2.937 -2.094 -4.378 -0.008 0.001 -0.009
H28 4.246 -1.135 -1.170 -0.020 -0.004 -0.012
H29 3.239 0.485 0.645 -2.182 -1.387 -3.935